## Calculated proton affinities (gas phase, 298.15 K, ±2 kJ/mol)

### CON1CC1CC(C)=O

{"ion_formed": "CO[NH+]1CC1CC(C)=O", "atom": "N", "proton_affinity_kj_per_mol": 929}

### COc1ccnc(S(C)(=O)=O)c1

{"ion_formed": "COc1cc[nH+]c(S(C)(=O)=O)c1", "atom": "N", "proton_affinity_kj_per_mol": 927}
{"ion_formed": "COc1ccnc(S(C)(=O)=[OH+])c1", "atom": "O", "proton_affinity_kj_per_mol": 855}
{"ion_formed": "C[OH+]c1ccnc(S(C)(=O)=O)c1", "atom": "O", "proton_affinity_kj_per_mol": 720}

### O=C(OCBr)c1cccc(C2CC2)c1

{"ion_formed": "[OH+]=C(OCBr)c1cccc(C2CC2)c1", "atom": "O", "proton_affinity_kj_per_mol": 841}

### NC(=O)CC(S)C(=O)O

{"ion_formed": "NC(=[OH+])CC(S)C(=O)O", "atom": "O", "proton_affinity_kj_per_mol": 907}

### CCCCC(CC(=O)OC)c1ccccc1

{"ion_formed": "CCCCC(CC(=[OH+])OC)c1ccccc1", "atom": "O", "proton_affinity_kj_per_mol": 877}
{"ion_formed": "CCCCC(CC(=O)[OH+]C)c1ccccc1", "atom": "O", "proton_affinity_kj_per_mol": 798}

### C#CC(CCc1ccccc1)CCS(C)(=O)=O

{"ion_formed": "C#CC(CCc1ccccc1)CCS(C)(=O)=[OH+]", "atom": "O", "proton_affinity_kj_per_mol": 851}

### CC(=O)C(O)CC(=O)O

{"ion_formed": "CC(=[OH+])C(O)CC(=O)O", "atom": "O", "proton_affinity_kj_per_mol": 858}
{"ion_formed": "CC(=O)C(O)CC(O)=[OH+]", "atom": "O", "proton_affinity_kj_per_mol": 854}
{"ion_formed": "CC(=O)C([OH2+])CC(=O)O", "atom": "O", "proton_affinity_kj_per_mol": 840}

### CC(=O)Oc1cc2cccc(N(C)C)c2[nH]1

{"ion_formed": "CC(=O)Oc1cc2cccc([NH+](C)C)c2[nH]1", "atom": "N", "proton_affinity_kj_per_mol": 952}
{"ion_formed": "CC(=[OH+])Oc1cc2cccc(N(C)C)c2[nH]1", "atom": "O", "proton_affinity_kj_per_mol": 833}

### CC(=O)OCC(O)C[N+](=O)[O-]

{"ion_formed": "CC(=[OH+])OCC(O)C[N+](=O)[O-]", "atom": "O", "proton_affinity_kj_per_mol": 850}
{"ion_formed": "CC(=O)[OH+]CC(O)C[N+](=O)[O-]", "atom": "O", "proton_affinity_kj_per_mol": 797}

### O=CCC(O)CCO

{"ion_formed": "O=CCC([OH2+])CCO", "atom": "O", "proton_affinity_kj_per_mol": 886}
{"ion_formed": "O=CCC(O)CC[OH2+]", "atom": "O", "proton_affinity_kj_per_mol": 870}